Conformers of COc1ccc(/C=C(\C)c2cccs2)cc1, calculated (gas phase, atoms numbered as in the SMILES, hydrogens last, ±0.1 kcal/mol):

conformer	shape	relative energy (kcal/mol)
1	C1-O2-C3-C4 -180°; C5-C6-C7-C8 141°; C7-C8-C10-C11 178°	0.00
2	C1-O2-C3-C4 -1°; C5-C6-C7-C8 -144°; C7-C8-C10-C11 -179°	0.01
3	C1-O2-C3-C4 179°; C5-C6-C7-C8 144°; C7-C8-C10-C11 -28°	0.73